Calculated geometry (isolated molecules, Å, at the energy minimum):

49
C18H27N3O
H -2.1702 0.2763 -1.7000
C -0.3594 -1.0638 0.1909
N 1.5551 0.2727 2.0220
C 1.3347 -1.8458 -1.4913
H -2.4217 0.6179 0.7057
C -0.5921 -2.4978 -3.3637
C -1.6454 -1.6840 0.7372
C -0.2908 0.5086 0.3616
H 3.9906 -0.1409 2.6410
H 1.0415 -3.0373 -4.6513
C -2.0521 1.2864 -1.2892
C -0.9654 -1.9987 -2.1197
C 0.7235 1.1866 -0.5794
H -3.0148 1.7938 -1.3756
H 0.4928 2.1382 3.1997
H -2.0176 -1.8956 -1.8950
H -2.7297 2.9851 0.7317
H 0.2014 0.4306 -2.5388
C -1.7041 2.6129 0.7905
H 2.7648 -2.4830 -2.9559
H -1.0794 3.2875 0.2079
C 1.7166 -2.3376 -2.7336
H -1.2337 3.6155 2.6393
C 0.7514 -2.6541 -3.6834
H 3.6180 -1.2348 3.9933
C 1.9110 -0.7702 2.8204
C 0.1869 0.7033 1.8316
H 2.2719 0.8827 1.6696
H -1.9145 1.9942 2.8401
H 0.9571 2.1660 -0.1569
C -0.0089 -1.6319 -1.1716
H 0.9565 2.0227 -2.5357
H 2.0924 -1.6208 -0.7509
H -0.4179 0.0549 2.4750
N -1.0550 2.0662 -2.0138
C -1.2356 2.6073 2.2269
H -2.5221 -1.4322 0.1419
H -1.3609 2.2048 -2.9672
O 1.0970 -1.5022 3.3576
H -1.3542 -2.7677 -4.0817
C -1.6643 1.2080 0.1849
H -1.5467 -2.7689 0.7436
H -1.8331 -1.3652 1.7615
C 3.3972 -0.9965 2.9568
H 0.4390 -1.4327 0.8371
H 1.6513 0.6135 -0.6066
N 0.1289 2.0949 2.2558
H 3.6709 -1.8585 2.3501
C 0.2390 1.3895 -2.0121
SMILES: CC(=O)N[C@H]1NCC[C@H]2CNCC[C@]21[C@@H](C)c1ccccc1

49
C18H27N3O
H -1.3678 -1.8468 0.0912
C -0.1569 -0.0895 -0.3184
H -1.9565 1.0541 -1.8815
C -0.1688 1.4010 0.1196
O -0.6837 0.0025 -4.5506
H -2.3008 1.3109 2.6241
H 0.4160 -3.5061 3.9626
H 2.8451 -0.0069 4.3837
H -0.0519 -1.0428 -2.2829
C 1.1246 -0.8891 0.1333
H 2.5292 0.4910 1.9968
H 0.4037 2.6302 -2.3028
H -2.4402 2.1906 -4.7183
H -2.9148 -0.7597 1.7282
C 1.0856 2.1388 -0.3337
C -1.4821 0.5360 -3.7928
H -3.1519 0.6268 -5.0974
H 1.2132 0.5554 -3.2719
C -2.7245 1.2265 -4.2991
C 0.8694 -2.6199 3.5404
C 0.6940 -2.3325 2.1916
H 1.6363 -1.9717 -1.6829
C 2.0482 -0.3780 2.4276
H 1.7756 -2.0044 5.3903
C -1.9063 -0.3766 1.5674
H -1.2551 -0.8377 2.3147
C 1.2046 2.0271 -1.8500
N -1.9380 1.0776 1.7094
C 1.3234 -2.1871 -0.6647
H 2.1062 -2.7810 -0.1950
C -0.5914 1.6281 1.5620
H 0.1063 -3.0074 1.5835
C 2.2299 -0.6579 3.7781
N 1.1358 0.6292 -2.2653
H 0.1196 1.1915 2.2710
H 1.0053 3.1925 -0.0571
N -1.2907 0.5667 -2.4520
C -0.0899 -0.0391 -1.8685
H -0.9911 1.8671 -0.4350
H 2.1538 2.4345 -2.1958
H -3.4673 1.3863 -3.5202
H 0.4229 -2.8015 -0.7041
H -2.2732 -0.4879 -0.5188
H 1.9828 1.7483 0.1466
C 1.6333 -1.7789 4.3429
C -1.4615 -0.7607 0.1563
C 1.2597 -1.1929 1.6143
H 1.9733 -0.2598 -0.1240
H -0.6336 2.7031 1.7469
SMILES: CC(=O)N[C@H]1NCC[C@@H]2CNCC[C@]21[C@H](C)c1ccccc1